Conformers of CC(=O)N/C=C\C=N\c1ccncc1 (computed, gas phase, atoms numbered as in the SMILES, hydrogens last, machine-learned potential, ±0.4 kJ/mol):

{"conformer": "1", "shape": "C1-C2-N4-C5 179°; C2-N4-C5-C6 180°; C5-C6-C7-N8 0°; C7-N8-C9-C10 92°; hydrogen bond N4-H···N8 1.98 Å", "delta_e_kj_per_mol": 0.00}
{"conformer": "2", "shape": "C1-C2-N4-C5 0°; C2-N4-C5-C6 180°; C5-C6-C7-N8 0°; C7-N8-C9-C10 -92°; hydrogen bond N4-H···N8 2.00 Å", "delta_e_kj_per_mol": 12.00}
{"conformer": "3", "shape": "C1-C2-N4-C5 -178°; C2-N4-C5-C6 180°; C5-C6-C7-N8 180°; C7-N8-C9-C10 -91°", "delta_e_kj_per_mol": 25.61}
{"conformer": "4", "shape": "C1-C2-N4-C5 0°; C2-N4-C5-C6 179°; C5-C6-C7-N8 179°; C7-N8-C9-C10 -47°", "delta_e_kj_per_mol": 27.40}